Calculated molecules in contact (gas phase, best geometry found, against the relaxed molecules far apart, ±0.4 kJ/mol)

{"pair": "N=CCC1CC1 with c1ccoc1", "binding_energy_kj_per_mol": 11.7}
{"pair": "NCCC[SiH3] with Clc1ccccc1", "binding_energy_kj_per_mol": 20.2}
{"pair": "C=C(O)CCCl with CC(=O)O", "binding_energy_kj_per_mol": 47.4}